Calculated interaction energies (gas phase, molecules kept rigid in the shapes that they have in contact, zero with the same shapes far apart, ±0.4 kJ/mol)

**C[C@@H]1COCO1 and C1CO1, O···C**

distance (Å)  interaction energy (kJ/mol)
2.88          -7
3.08          -16
3.28          -18
3.48          -17
3.68          -14
3.98          -11
4.28          -8
4.78          -5
5.28          -3
6.28          -1
7.28          -1
9.28          0

**[C-]#[N+]C[C@@H]1CO1 and O=c1cc[nH]c(=O)[nH]1, O···H**

distance (Å)  interaction energy (kJ/mol)
1.46          -17
1.66          -41
1.86          -46
2.06          -43
2.26          -38
2.56          -29
2.86          -21
3.36          -13
3.86          -8
4.86          -3
5.86          -2
7.86          0

**[Br-] and CCCC, Br···C**

distance (Å)  interaction energy (kJ/mol)
3.31          -20
3.51          -26
3.71          -27
3.91          -26
4.11          -24
4.41          -20
4.71          -17
5.21          -12
5.71          -8
6.71          -4
7.71          -2
9.71          -1